**Calculated conformers (gas phase, atoms numbered as in the SMILES, hydrogens last, from a machine-learned potential, ±0.1 kcal/mol)**

CN(C)[C@@H]1CN1

conformer  shape             energy above the lowest (kcal/mol)
1          C1-N2-C4-C5 -85°  0.00
2          C1-N2-C4-C5 22°   1.29
3          C1-N2-C4-C5 33°   2.05

CS/C=C\CC(=O)O

conformer  shape                                                                      energy above the lowest (kcal/mol)
1          C1-S2-C3-C4 -154°; C3-C4-C5-C6 150°; C4-C5-C6-O7 4°; C5-C6-O8-H16 -180°    0.00
2          C1-S2-C3-C4 -159°; C3-C4-C5-C6 158°; C4-C5-C6-O7 3°; C5-C6-O8-H16 -179°    0.00
3          C1-S2-C3-C4 156°; C3-C4-C5-C6 111°; C4-C5-C6-O7 4°; C5-C6-O8-H16 -179°     0.90
4          C1-S2-C3-C4 -156°; C3-C4-C5-C6 -105°; C4-C5-C6-O7 118°; C5-C6-O8-H16 179°  1.16